Geometry, computed (isolated molecules, Å, at the energy minimum)

42
C16H21N3OS
S -3.003 -0.164 -0.958
H -2.572 -2.443 -0.506
H -1.546 3.967 -0.084
N 2.873 -1.997 -1.810
C 2.030 -2.080 -0.785
C 2.600 -4.246 -2.172
C 1.208 1.895 -0.719
C 0.468 -3.357 0.776
H 1.876 -1.151 -0.254
C 1.396 -3.260 -0.380
H 1.690 2.016 -1.690
H -2.896 0.773 1.202
C -0.930 1.107 0.414
H 0.609 -0.166 1.271
O -2.831 2.366 -0.105
H 0.651 3.960 -0.564
H 2.192 3.596 0.185
C -0.470 -0.174 1.102
N 3.151 -3.087 -2.523
H -0.342 -1.426 -0.664
H -2.545 3.792 1.369
C 1.181 3.216 0.037
H -0.784 2.079 -1.498
H -1.210 2.111 2.286
H -0.938 -0.253 2.087
H 1.312 -5.361 -0.850
H 1.133 2.417 2.024
N -0.494 -2.593 1.108
C 0.498 3.041 1.388
C -0.206 1.356 -0.918
C -2.354 -1.529 0.043
H 0.627 -4.232 1.404
C -1.960 3.250 0.625
H 0.400 4.001 1.900
C -2.445 1.060 0.241
C -0.872 2.379 1.281
H -0.188 0.446 -1.515
H -2.886 -1.572 0.995
H 1.817 1.176 -0.162
C -0.847 -1.432 0.304
C 1.725 -4.393 -1.099
H 2.882 -5.090 -2.786
SMILES: C(=N/[C@H]1CS[C@@H]2OC[C@@H]3CCCC[C@@]32C1)/c1ccnnc1

25
C7H12O6
C 1.865 -0.341 -0.629
O -3.790 -0.811 1.238
H -0.446 2.838 -1.112
H 1.142 2.160 -1.508
H -1.086 -1.100 -1.439
H -0.326 1.489 -2.263
C 0.088 1.924 -1.356
O 3.122 1.583 -0.046
H 3.563 2.004 0.703
C -2.645 -1.003 0.566
H -1.487 0.420 1.569
C 2.609 0.428 0.425
C -1.447 -0.654 1.394
O 2.755 0.085 1.571
H -1.585 -1.130 2.366
H 2.108 0.035 -1.618
H 0.649 -0.882 1.586
H -4.507 -1.041 0.633
H 2.166 -1.385 -0.569
O -0.098 1.054 -0.247
C 0.340 -0.277 -0.443
C -0.097 -1.047 0.810
O -2.644 -1.412 -0.574
O -0.172 -0.828 -1.618
H -0.077 -2.108 0.561
SMILES: CO[C@](O)(CCC(=O)O)CC(=O)O

18
C6H6N4OS
C -0.668 -2.505 1.490
H 2.185 -0.089 -0.178
H -1.243 -0.327 1.562
H 1.622 2.142 0.284
H -1.519 -3.061 1.847
C -0.527 -1.101 1.356
H -0.774 0.938 -3.770
C -0.143 1.436 -0.669
N 0.391 -3.168 1.112
N -1.381 1.825 -0.461
C 0.739 -0.977 0.865
C 0.859 1.384 0.450
S -2.177 1.737 -1.900
C -0.794 1.172 -2.718
H 0.355 1.612 1.386
N 0.240 1.057 -1.927
N 1.527 0.103 0.562
O 1.308 -2.176 0.708
SMILES: c1cc(NCc2ncsn2)on1

22
C10H9BrClN
N 1.100 -0.655 3.430
C 1.020 1.191 0.256
H -1.173 0.408 1.674
C 2.096 0.114 0.173
Br 3.789 0.843 0.811
C -0.296 0.680 -0.267
H 2.286 -0.158 -0.862
C 1.764 -1.158 0.948
C -1.315 0.302 0.606
H -3.304 -0.503 0.802
C -2.514 -0.213 0.125
C -2.691 -0.351 -1.244
Cl -4.179 -0.991 -1.852
H -1.854 -0.085 -3.199
H 0.906 -1.640 0.475
C -1.694 0.022 -2.136
H 1.354 2.053 -0.322
C 1.414 -0.889 2.343
C -0.503 0.535 -1.640
H 0.273 0.835 -2.334
H 0.918 1.511 1.294
H 2.603 -1.849 0.916
SMILES: N#CC[C@H](Br)Cc1ccc(Cl)cc1

25
C7H8N4O2S4
S 1.893 2.433 1.231
C -3.215 -0.666 -0.614
C -2.023 -0.605 -1.306
H 4.053 1.900 2.089
S -1.213 0.759 -1.975
H 3.240 3.197 2.980
H -0.371 1.900 -0.208
H -3.851 0.174 -0.398
C 1.018 0.421 -0.491
O -2.113 1.859 -1.963
C 3.117 2.209 2.543
C 1.991 0.868 0.473
O -0.515 0.330 -3.135
N 1.260 -0.778 -0.963
N -0.053 1.206 -0.869
N -1.515 -1.869 -1.424
S 2.663 1.091 3.880
S 2.631 -1.317 -0.244
C -3.425 -2.027 -0.301
H -0.612 -2.066 -1.822
H -2.140 -3.792 -0.779
H 2.869 -0.029 3.179
C -2.356 -2.739 -0.808
H -4.266 -2.444 0.223
N 2.935 -0.016 0.702
SMILES: O=S(=O)(Nc1nsnc1SCS)c1ccc[nH]1

15
C4H6ClN3O
C 0.920 1.494 -1.686
C -0.856 -0.576 0.904
H -1.917 -0.334 0.821
Cl 2.678 1.101 -1.687
H 0.815 2.444 -1.177
H -1.302 -2.489 0.352
H 0.011 -0.398 -1.411
N -0.292 -0.904 3.448
N 0.151 0.515 -1.008
O 0.128 1.617 0.987
H 0.628 1.562 -2.726
C -0.114 0.638 0.320
N -0.606 -1.789 0.139
C -0.540 -0.702 2.337
H 0.295 -2.179 0.386
SMILES: N#C[C@H](N)C(=O)NCCl